**Calculated acidities (gas phase, 298.15 K, ±2 kJ/mol)**

C#CN1CCC(Cl)CC1=O

| ion formed | atom | deprotonation enthalpy (kJ/mol) |
| --- | --- | --- |
| [C-]#CN1CCC(Cl)CC1=O | C | 1547 |

C#CN1CCC(F)CC1=O

| ion formed | atom | deprotonation enthalpy (kJ/mol) |
| --- | --- | --- |
| C#CN1CCC(F)[CH-]C1=O | C | 1478 |
| [C-]#CN1CCC(F)CC1=O | C | 1552 |

C#CN1CCC(N(C)C)CC1=O

| ion formed | atom | deprotonation enthalpy (kJ/mol) |
| --- | --- | --- |
| C#CN1CCC(N(C)C)[CH-]C1=O | C | 1514 |
| [C-]#CN1CCC(N(C)C)CC1=O | C | 1564 |

C#CN1CCC(OC(C)=O)CC1=O

| ion formed | atom | deprotonation enthalpy (kJ/mol) |
| --- | --- | --- |
| C#CN1CCC(OC(C)=O)[CH-]C1=O | C | 1479 |
| C#CN1CCC(OC([CH2-])=O)CC1=O | C | 1514 |
| [C-]#CN1CCC(OC(C)=O)CC1=O | C | 1557 |

C#CN1CCC(SC)CC1=O

| ion formed | atom | deprotonation enthalpy (kJ/mol) |
| --- | --- | --- |
| C#CN1CCC(SC)[CH-]C1=O | C | 1494 |
| [C-]#CN1CCC(SC)CC1=O | C | 1557 |

C#CN1CCC([N+](=O)[O-])CC1=O

| ion formed | atom | deprotonation enthalpy (kJ/mol) |
| --- | --- | --- |
| C#CN1CC[C-]([N+](=O)[O-])CC1=O | C | 1438 |
| C#CN1CCC([N+](=O)[O-])[CH-]C1=O | C | 1452 |
| [C-]#CN1CCC([N+](=O)[O-])CC1=O | C | 1535 |

C#CN1CCC(c2ccccc2)CC1=O

| ion formed | atom | deprotonation enthalpy (kJ/mol) |
| --- | --- | --- |
| C#CN1CCC(c2ccccc2)[CH-]C1=O | C | 1511 |
| [C-]#CN1CCC(c2ccccc2)CC1=O | C | 1563 |

C=CC1CCN(C(C)(C)C)C(=O)C1

| ion formed | atom | deprotonation enthalpy (kJ/mol) |
| --- | --- | --- |
| C=CC1[CH-]C(=O)N(C(C)(C)C)CC1 | C | 1562 |